**Geometry and vibrations, calculated (isolated molecules, Å, at the energy minimum)**

CC(C)C(=O)CC(=O)[SiH3], C6H12O2Si

Frequencies (harmonic, cm-1): 19, 45, 70, 122, 190, 209, 216, 233, 269, 300, 334, 378, 410, 429, 583, 608, 639, 664, 701, 834, 903, 915, 932, 943, 947, 971, 982, 1044, 1102, 1118, 1150, 1181, 1210, 1291, 1322, 1388, 1412, 1426, 1458, 1494, 1496, 1512, 1519, 1702, 1751, 2264, 2274, 2285, 3030, 3039, 3047, 3049, 3116, 3124, 3127, 3128, 3133
Zero-point energy: 437 kJ/mol
Entropy at 298.15 K (vibrations below 60 cm^-1 counted as 60): 441.7 J/(mol K)
Rotational constants (GHz): 2.338, 0.823, 0.689

21
C6H12O2Si
H 0.6960 -0.4096 2.1460
C 0.8499 1.7276 1.8909
C 0.2784 0.3747 1.5074
H 1.3611 -1.8305 -0.6370
H -1.6753 -0.6094 1.3432
H -0.0469 -2.0457 0.4360
H 0.5743 1.9733 2.9156
H 1.9352 1.7375 1.8109
C 0.3871 -1.4282 -0.3475
C 0.6164 0.0085 0.0813
O -1.5748 -2.0531 -1.5347
H -0.5796 0.8781 -3.1120
H -1.5260 0.5245 2.6867
C -0.5220 -1.4471 -1.5721
H 0.4625 2.5020 1.2314
Si -0.0364 -0.4873 -3.1721
H 1.4240 -0.4770 -3.3580
H -0.6811 -1.2340 -4.2674
O 0.9998 0.8206 -0.7359
C -1.2484 0.3452 1.6496
H -1.6942 1.1297 1.0378

CC(C)C(=O)CC=O, C6H10O2

Frequencies (harmonic, cm-1): 42, 68, 93, 192, 211, 241, 251, 312, 341, 427, 478, 608, 663, 767, 859, 911, 933, 975, 1000, 1042, 1108, 1121, 1153, 1197, 1219, 1292, 1321, 1385, 1408, 1411, 1427, 1462, 1493, 1496, 1513, 1519, 1754, 1786, 2967, 3025, 3039, 3049, 3061, 3117, 3125, 3128, 3134, 3144
Zero-point energy: 396 kJ/mol
Entropy at 298.15 K (vibrations below 60 cm^-1 counted as 60): 397.6 J/(mol K)
Rotational constants (GHz): 3.520, 1.317, 1.075

18
C6H10O2
H -1.6856 2.2819 -0.3966
C -0.6096 -1.6023 0.6188
O 1.2597 -3.0479 0.2156
H 1.7245 -0.1483 0.7129
H -0.1112 3.0353 -0.1074
O -1.4991 -0.3826 -1.2065
H -0.3775 2.0391 -1.5436
H -0.3825 1.0290 1.3447
C -0.8352 -0.3353 -0.1952
H -1.5894 -2.0591 0.7680
C 1.3723 0.7187 0.1558
H 1.8944 1.5973 0.5309
C 0.2310 -2.5657 -0.1863
C -0.6101 2.1442 -0.4855
H -0.1568 -2.7918 -1.1929
H 1.6462 0.5849 -0.8910
H -0.1295 -1.4188 1.5762
C -0.1419 0.9215 0.2822

CCC(=O)CC(=O)C(F)F, C6H8F2O2

Frequencies (harmonic, cm-1): 26, 46, 53, 87, 118, 205, 226, 267, 311, 345, 436, 454, 488, 574, 623, 715, 762, 804, 870, 932, 1008, 1048, 1080, 1119, 1142, 1146, 1186, 1256, 1299, 1325, 1377, 1395, 1406, 1425, 1442, 1463, 1502, 1509, 1768, 1805, 3032, 3059, 3061, 3067, 3119, 3127, 3138, 3142
Zero-point energy: 358 kJ/mol
Entropy at 298.15 K (vibrations below 60 cm^-1 counted as 60): 435.9 J/(mol K)
Rotational constants (GHz): 2.700, 0.719, 0.645

18
C6H8F2O2
C -0.3403 -1.6510 0.6188
H 0.5271 -1.6954 1.2833
C -1.6305 -1.9106 1.3731
H -2.4825 -1.8983 0.6973
O 0.8192 1.6585 -2.6218
C 0.9184 0.0002 -0.8995
H -1.7976 -1.1436 2.1254
H -0.1763 2.9254 -0.2791
O -1.2060 0.5025 0.0414
F 1.3253 2.1242 0.7635
C 0.8346 2.5539 -0.4302
F 1.6248 3.5542 -0.8630
C -0.3092 -0.3056 -0.0584
H 0.9717 -0.6940 -1.7375
H -0.1612 -2.4115 -0.1459
C 0.8633 1.4043 -1.4465
H 1.8119 -0.1338 -0.2873
H -1.5927 -2.8794 1.8662